**Electron affinities of radicals (computed, gas phase, 298.15 K, ±2 kJ/mol)**

| radical | anion | electron affinity (kJ/mol) |
| --- | --- | --- |
| CC([NH])CCC1CC1 | CC([NH-])CCC1CC1 | 89.0 |
| CC([NH])CCC(C)(C)C | CC([NH-])CCC(C)(C)C | 91.0 |